Spider of single atoms of Br and K, K22Br16, calculated

Start (Å):
K (2.16, 2.78, 0.07); K (-0.80, 3.29, 0.00); K (-2.99, 1.39, 0.05); K (-2.98, -1.37, -0.02); K (-0.78, -3.29, 0.02); K (2.25, -2.90, 0.05); Br (6.34, 2.54, 1.67); Br (9.08, 3.82, 2.81); Br (11.17, 4.70, 0.23); Br (13.31, 5.62, -2.33); K (2.67, 6.29, 1.71); K (3.72, 9.06, 2.78); K (4.47, 11.27, 0.34); K (5.39, 13.32, -2.39); Br (-2.63, 6.28, 1.66); Br (-3.84, 9.02, 2.88); Br (-4.63, 11.16, 0.21); Br (-5.71, 13.16, -2.50); K (-6.40, 2.69, 1.60); K (-9.14, 3.72, 2.78); K (-11.23, 4.53, 0.19); K (-13.35, 5.40, -2.31); Br (-6.41, -2.68, 1.74); Br (-9.02, -3.90, 2.97); Br (-11.15, -4.77, 0.18); Br (-13.11, -5.56, -2.47); K (-2.62, -6.40, 1.63); K (-3.79, -9.02, 2.81); K (-4.50, -11.14, 0.16); K (-5.41, -13.30, -2.34); Br (2.63, -6.40, 1.55); Br (3.96, -9.07, 2.89); Br (4.78, -11.16, 0.29); Br (5.59, -13.38, -2.41); K (6.21, -2.58, 1.71); K (9.09, -3.72, 2.82); K (11.23, -4.60, 0.23); K (13.32, -5.35, -2.39)

Relaxed: K22Br16
Energy released: 71.0 eV, ±2%

Relaxed positions (Å):
K 2.58 1.56 -2.31
K -0.32 4.60 0.47
K -1.92 1.10 -1.69
K -5.28 -3.50 -2.55
K -1.25 -3.35 -2.66
K 2.67 -2.61 -0.04
Br 4.31 0.03 0.03
Br 7.10 1.95 2.52
Br 5.05 3.54 -2.77
Br 8.67 0.89 -3.10
K -0.25 0.38 4.71
K 3.09 2.34 6.67
K 2.19 1.73 1.78
K 3.52 5.55 -0.81
Br -1.01 1.56 1.61
Br -2.67 2.14 5.63
Br -4.83 1.74 -0.36
Br 0.06 3.45 -2.36
K -3.98 1.91 2.76
K -4.29 -0.26 6.50
K -6.38 -0.87 0.67
K -5.89 0.70 -3.14
Br -3.90 -2.92 0.39
Br -5.81 -0.54 3.77
Br -7.68 -1.56 -2.07
Br -3.37 -1.11 -3.56
K -1.01 -1.60 1.08
K -4.07 -3.26 3.65
K 0.23 -4.17 3.79
K -2.63 -5.89 0.34
Br 0.58 -0.93 -1.69
Br 1.84 -1.50 2.85
Br 0.20 -4.55 0.39
Br -3.16 -5.81 -2.69
K 5.01 -0.23 3.24
K 5.21 4.29 3.21
K 6.94 1.70 -0.64
K 7.33 2.95 -4.72

Heated to 2200 K, 1.5 ps at each temperature: K18Br15, K2, KBr and K

Wheel of single atoms of N, N26

Start (Å):
N (3.80, 1.41, 0.03); N (3.12, 2.73, -0.04); N (2.05, 3.68, -0.01); N (0.66, 4.16, -0.02); N (-0.67, 3.94, -0.06); N (-2.05, 3.66, 0.03); N (-3.17, 2.64, 0.05); N (-3.84, 1.36, 0.00); N (-4.13, -0.03, 0.02); N (-3.76, -1.31, -0.08); N (-3.04, -2.57, 0.04); N (-1.98, -3.57, 0.02); N (-0.75, -3.90, -0.07); N (0.70, -3.97, -0.06); N (2.07, -3.64, 0.01); N (3.05, -2.59, 0.05); N (3.74, -1.51, -0.04); N (-2.88, 0.05, 0.03); N (-1.42, 0.03, -0.01); N (-0.07, -0.08, -0.03); N (1.37, 0.05, 0.21); N (2.87, 0.05, 0.06); N (0.12, -2.82, 0.01); N (0.08, -1.40, 0.06); N (-0.06, 1.30, 0.01); N (-0.02, 2.68, -0.08)

Relaxed: N6, 2 N3 and 7 N2 (nitrogen)
Energy released: 7371 kJ/mol, ±2%

Relaxed positions (Å):
N (5.57, 3.41, 0.14); N (4.47, 3.39, 0.10); N (2.31, 6.26, 0.07); N (1.61, 5.42, 0.10); N (-1.18, 3.52, -0.20); N (-2.33, 3.44, 0.68); N (-3.26, 4.08, 0.16); N (-4.18, 4.63, -0.20); N (-4.22, 0.99, -0.26); N (-4.60, -3.19, -0.78); N (-4.11, -2.31, -0.35); N (-2.52, -5.57, 0.34); N (-2.44, -6.31, -0.47); N (0.97, -5.66, -0.08); N (1.83, -6.08, -0.61); N (2.75, -2.78, -0.98); N (3.82, -2.80, -1.23); N (-3.10, 0.63, -0.17); N (-1.98, 0.27, -0.07); N (0.33, -1.76, 1.18); N (3.36, 0.32, 1.65); N (3.16, 0.15, 0.58); N (-0.69, -2.71, -0.72); N (-0.18, -2.24, 0.23); N (0.67, 2.35, 0.71); N (-0.25, 2.89, 0.34)

Heated to 2200 K, 1.5 ps at each temperature: 2 N3 and 10 N2 (nitrogen)